## Tautomeric equilibria (computed, isolated molecules, 298.15 K, machine-learned potential, ±2 kJ/mol)

| tautomer A | tautomer B | ΔH (A to B) (kJ/mol) | ΔG (A to B) (kJ/mol) | B at equilibrium (%) |
| --- | --- | --- | --- | --- |
| O=C(C=CC=[N+]([O-])O)Cc1ccccc1 | O=C(C=CC[N+](=O)[O-])Cc1ccccc1 | -22 | -23 | >99 |
| [O-][N+](O)=C=CCC(O)=Cc1ccccc1 | O=C(C=CC[N+](=O)[O-])Cc1ccccc1 | -194 | -191 | >99 |
| [O-][N+](O)=CC=CC(O)=Cc1ccccc1 | O=C(C=CC[N+](=O)[O-])Cc1ccccc1 | -40 | -41 | >99 |
| O=C(CC=C[N+](=O)[O-])Cc1ccccc1 | O=C(C=CC[N+](=O)[O-])Cc1ccccc1 | 0 | -1 | 64 |
| OC(=Cc1ccccc1)CC=Cc1ccccc1 | O=C(C=CCc1ccccc1)Cc1ccccc1 | -32 | -31 | >99 |
| OC(=CC=Cc1ccccc1)Cc1ccccc1 | O=C(C=CCc1ccccc1)Cc1ccccc1 | -20 | -19 | >99 |
| OC(C=CCc1ccccc1)=Cc1ccccc1 | O=C(C=CCc1ccccc1)Cc1ccccc1 | -28 | -28 | >99 |
| O=C(CC=Cc1ccccc1)Cc1ccccc1 | O=C(C=CCc1ccccc1)Cc1ccccc1 | 3 | 3 | 20 |
| O=C(O)C=C(O)C=CCBr | O=C(O)CC(=O)C=CCBr | 20 | 16 | <1 |
| O=C(O)CC(=O)CC=CC(F)(F)F | O=C(O)CC(=O)C=CCC(F)(F)F | -13 | -13 | >99 |
| OC(O)=CC(O)=CC=CC(F)(F)F | O=C(O)CC(=O)C=CCC(F)(F)F | -97 | -98 | >99 |
| O=C(O)CC(O)=CC=CC(F)(F)F | O=C(O)CC(=O)C=CCC(F)(F)F | -30 | -31 | >99 |
| O=C(C=C(O)O)CC=CC(F)(F)F | O=C(O)CC(=O)C=CCC(F)(F)F | -30 | -34 | >99 |
| O=C(O)CC(=O)CC=CC1CC1 | O=C(O)CC(=O)C=CCC1CC1 | -9 | -9 | 98 |
| O=C(C=CCC1CC1)C=C(O)O | O=C(O)CC(=O)C=CCC1CC1 | -23 | -25 | >99 |
| O=C(O)C=C(O)C=CCC1CC1 | O=C(O)CC(=O)C=CCC1CC1 | 13 | 10 | 1 |
| O=C(O)C=C(O)CC=CC1CC1 | O=C(O)CC(=O)C=CCC1CC1 | 3 | 0 | 51 |
| O=C(O)CC(=O)CC=CCc1ccccc1 | O=C(O)CC(=O)C=CCCc1ccccc1 | -18 | -13 | >99 |
| OC(O)=CC(O)=CC=CCc1ccccc1 | O=C(O)CC(=O)C=CCCc1ccccc1 | -107 | -103 | >99 |
| O=C(O)C=C(O)CC=CCc1ccccc1 | O=C(O)CC(=O)C=CCCc1ccccc1 | -2 | -3 | 74 |
| O=C(O)C=C(O)C=CCCl | O=C(O)CC(=O)C=CCCl | 17 | 14 | <1 |
| O=[N+]([O-])C=CC=C(O)C=C(O)O | O=C(O)CC(=O)C=CC[N+](=O)[O-] | -76 | -79 | >99 |
| O=C(O)CC(=O)CC=C=[N+]([O-])O | O=C(O)CC(=O)C=CC[N+](=O)[O-] | -161 | -160 | >99 |
| O=C(C=C(O)O)CC=C=[N+]([O-])O | O=C(O)CC(=O)C=CC[N+](=O)[O-] | -178 | -179 | >99 |
| [O-][N+](O)=C=CC=C(O)C=C(O)O | O=C(O)CC(=O)C=CC[N+](=O)[O-] | -250 | -253 | >99 |